Computed electron affinities of radicals (isolated molecules, 298.15 K, machine-learned potential, ±2 kJ/mol):

radical,anion,electron affinity (kJ/mol)
CCNC(=O)[CH]SC,CCNC(=O)[CH-]SC,168
CCNC(=O)[CH]P(C)(C)=O,CCNC(=O)[CH-]P(C)(C)=O,233
CC[N]C(=O)CSC,CC[N-]C(=O)CSC,274
CCNC(=O)[CH]P(=O)(O)O,CCNC(=O)[CH-]P(=O)(O)O,281
CC[N]C(=O)CP(C)(C)=O,CC[N-]C(=O)CP(C)(C)=O,304
CCNC(=O)CP([O])(=O)O,CCNC(=O)CP(=O)([O-])O,446